Computed conformers of CSC=C=CC(=O)O (isolated molecules, atoms numbered as in the SMILES, hydrogens last, machine-learned potential, ±0.4 kJ/mol):

conformer: shape | energy above the lowest (kJ/mol)
1: C1-S2-C3-C4 3°; C4-C5-C6-O7 -178°; C5-C6-O8-H14 -180° | 0.00
2: C1-S2-C3-C4 5°; C4-C5-C6-O7 4°; C5-C6-O8-H14 -180° | 1.60
3: C1-S2-C3-C4 -141°; C4-C5-C6-O7 -179°; C5-C6-O8-H14 -179° | 10.51